## Vibrations, calculated (isolated molecules, harmonic)

### C=CN(C)[C@@]1(/N=C\c2ccc(CO)nc2)CCON[C@H](OC)C1, C16H24N4O3

Frequencies (harmonic, cm-1): 21, 31, 34, 47, 60, 67, 79, 85, 116, 139, 153, 166, 190, 220, 238, 251, 265, 281, 290, 300, 329, 340, 354, 366, 383, 399, 409, 418, 435, 440, 480, 498, 518, 540, 564, 625, 633, 653, 670, 689, 712, 727, 741, 784, 800, 805, 833, 841, 864, 896, 915, 932, 951, 952, 965, 988, 990, 996, 1030, 1040, 1043, 1047, 1069, 1102, 1114, 1130, 1134, 1148, 1150, 1159, 1174, 1184, 1200, 1226, 1233, 1236, 1256, 1266, 1276, 1281, 1287, 1311, 1312, 1336, 1348, 1350, 1373, 1382, 1388, 1392, 1398, 1410, 1439, 1445, 1470, 1475, 1476, 1477, 1482, 1492, 1498, 1502, 1504, 1512, 1518, 1526, 1532, 1610, 1648, 1670, 1692, 2997, 3002, 3006, 3008, 3022, 3037, 3055, 3060, 3069, 3077, 3083, 3107, 3123, 3141, 3143, 3147, 3162, 3177, 3191, 3222, 3226, 3269, 3517, 3692
Zero-point energy: 1045.3 kJ/mol
Entropy at 298.15 K (vibrations below 60 cm^-1 counted as 60): 655.9 J/(mol K)
Rotational constants (GHz): 0.520, 0.142, 0.132

### C=C[C@@H](N/C=C/C(C)(C)C)S(C)(=O)=O, C10H19NO2S

Frequencies (harmonic, cm-1): 27, 40, 47, 83, 98, 113, 172, 192, 204, 211, 226, 243, 286, 294, 300, 316, 327, 337, 349, 372, 408, 460, 480, 493, 503, 519, 565, 627, 648, 772, 778, 807, 817, 941, 947, 957, 960, 960, 970, 971, 974, 998, 1018, 1028, 1050, 1055, 1138, 1172, 1203, 1216, 1244, 1258, 1305, 1319, 1336, 1344, 1352, 1365, 1371, 1397, 1402, 1427, 1444, 1454, 1458, 1486, 1490, 1494, 1510, 1511, 1525, 1540, 1690, 1722, 3021, 3024, 3029, 3062, 3088, 3097, 3101, 3102, 3106, 3108, 3111, 3134, 3160, 3167, 3184, 3193, 3194, 3255, 3602
Zero-point energy: 740.8 kJ/mol
Entropy at 298.15 K (vibrations below 60 cm^-1 counted as 60): 542.7 J/(mol K)
Rotational constants (GHz): 0.992, 0.331, 0.287

### C=C[C@@H](N/C=C\C(C)(C)C)S(C)(=O)=O, C10H19NO2S

Frequencies (harmonic, cm-1): 23, 36, 48, 75, 95, 111, 189, 201, 216, 230, 246, 262, 283, 293, 296, 318, 334, 356, 378, 399, 405, 438, 493, 514, 550, 562, 624, 667, 704, 760, 775, 781, 785, 908, 943, 955, 960, 962, 970, 974, 975, 995, 1025, 1042, 1052, 1065, 1138, 1167, 1204, 1217, 1245, 1247, 1287, 1319, 1328, 1349, 1353, 1366, 1397, 1401, 1418, 1440, 1446, 1460, 1466, 1488, 1490, 1495, 1511, 1515, 1523, 1541, 1690, 1720, 3020, 3023, 3026, 3053, 3056, 3096, 3100, 3102, 3106, 3106, 3110, 3136, 3159, 3160, 3164, 3173, 3195, 3254, 3604
Zero-point energy: 742.5 kJ/mol
Entropy at 298.15 K (vibrations below 60 cm^-1 counted as 60): 536.8 J/(mol K)
Rotational constants (GHz): 0.984, 0.374, 0.321

### C=C[C@@H](CCO)[C@@]1(C(N)=O)ON(CO)C[C@H]1NO, C10H19N3O5

Frequencies (harmonic, cm-1): 41, 45, 73, 86, 94, 109, 121, 131, 153, 172, 183, 196, 221, 256, 266, 274, 299, 307, 344, 350, 365, 384, 397, 433, 450, 483, 509, 525, 536, 560, 585, 625, 641, 671, 694, 761, 784, 827, 883, 903, 928, 940, 958, 988, 1006, 1025, 1038, 1044, 1047, 1053, 1089, 1100, 1107, 1115, 1125, 1134, 1152, 1162, 1195, 1215, 1229, 1242, 1256, 1293, 1319, 1322, 1332, 1354, 1364, 1379, 1401, 1406, 1411, 1414, 1425, 1438, 1438, 1456, 1486, 1496, 1499, 1506, 1528, 1608, 1686, 1736, 2992, 3015, 3029, 3035, 3042, 3058, 3082, 3097, 3116, 3135, 3151, 3184, 3238, 3456, 3588, 3729, 3758, 3836, 3838
Zero-point energy: 816.8 kJ/mol
Entropy at 298.15 K (vibrations below 60 cm^-1 counted as 60): 583.1 J/(mol K)
Rotational constants (GHz): 0.476, 0.362, 0.319

### C=C[C@@H](CCO)[C@]1(C(N)=O)ON(CO)C[C@H]1NO, C10H19N3O5

Frequencies (harmonic, cm-1): 31, 46, 60, 79, 92, 113, 141, 160, 173, 194, 199, 206, 234, 246, 266, 292, 314, 326, 333, 349, 353, 365, 395, 450, 457, 472, 512, 596, 616, 625, 652, 676, 690, 701, 720, 738, 765, 817, 853, 886, 892, 945, 954, 962, 988, 1017, 1019, 1045, 1049, 1053, 1062, 1080, 1096, 1106, 1110, 1138, 1150, 1159, 1185, 1211, 1236, 1278, 1282, 1294, 1300, 1316, 1320, 1335, 1338, 1354, 1371, 1375, 1406, 1407, 1434, 1442, 1461, 1466, 1493, 1497, 1508, 1535, 1540, 1611, 1692, 1745, 3049, 3057, 3064, 3066, 3078, 3096, 3107, 3114, 3120, 3130, 3142, 3153, 3237, 3502, 3589, 3649, 3654, 3732, 3849
Zero-point energy: 818.5 kJ/mol
Entropy at 298.15 K (vibrations below 60 cm^-1 counted as 60): 575.4 J/(mol K)
Rotational constants (GHz): 0.522, 0.413, 0.319

### NC[C@@H]1CCO[C@@H]2CCCOC[C@]2(COc2ccccc2)C1, C18H27NO3

Frequencies (harmonic, cm-1): 19, 44, 47, 70, 101, 108, 118, 135, 156, 198, 204, 220, 243, 249, 256, 264, 284, 318, 328, 361, 373, 392, 420, 424, 452, 456, 489, 504, 517, 540, 572, 582, 620, 623, 660, 705, 765, 780, 804, 826, 835, 838, 847, 865, 884, 901, 911, 928, 939, 956, 958, 978, 984, 997, 1013, 1014, 1022, 1032, 1044, 1049, 1080, 1080, 1101, 1104, 1117, 1121, 1143, 1153, 1170, 1174, 1186, 1187, 1192, 1198, 1220, 1241, 1266, 1276, 1288, 1291, 1299, 1304, 1312, 1319, 1332, 1338, 1347, 1352, 1359, 1361, 1393, 1397, 1402, 1405, 1411, 1417, 1424, 1424, 1426, 1431, 1486, 1487, 1489, 1491, 1492, 1502, 1516, 1518, 1520, 1524, 1539, 1635, 1651, 1657, 2971, 2992, 3008, 3011, 3012, 3014, 3028, 3030, 3033, 3041, 3047, 3052, 3068, 3072, 3076, 3083, 3085, 3089, 3095, 3096, 3181, 3188, 3199, 3209, 3220, 3495, 3586
Zero-point energy: 1141.0 kJ/mol
Entropy at 298.15 K (vibrations below 60 cm^-1 counted as 60): 601.7 J/(mol K)
Rotational constants (GHz): 0.403, 0.195, 0.159